Torsional energies (calculated, gas phase, the rest relaxed at each angle, atoms numbered as in the SMILES, hydrogens last, machine-learned potential, ±0.1 kcal/mol)

**C#CCCC#C**

C2-C3-C4-C5 angle (degrees): torsional energy (kcal/mol)
0: 5.6
15: 4.9
30: 3.3
45: 1.7
60: 0.9
75: 1.0
90: 2.0
105: 3.2
120: 3.6
135: 3.0
150: 1.7
165: 0.5
180: 0.0
195: 0.5
210: 1.7
225: 3.0
240: 3.6
255: 3.2
270: 2.0
285: 1.0
300: 0.9
315: 1.7
330: 3.3
345: 4.9

**Fc1ccc([C@@H]2C=N2)cc1**

C4-C5-C6-C7 angle (degrees): torsional energy (kcal/mol)
0: 0.4
15: 0.1
30: 0.0
45: 0.2
60: 0.7
75: 1.4
90: 2.2
105: 2.7
120: 2.8
135: 2.4
150: 1.7
165: 1.0
180: 0.4
195: 0.1
210: 0.0
225: 0.2
240: 0.7
255: 1.5
270: 2.2
285: 2.7
300: 2.8
315: 2.4
330: 1.8
345: 1.0

**COC(=O)C1CCCC1**

C1-O2-C3-O4 angle (degrees): torsional energy (kcal/mol)
0: 0.0
15: 0.7
30: 2.7
45: 5.7
60: 9.0
75: 11.5
90: 12.6
105: 12.8
120: 12.1
135: 10.5
150: 8.9
165: 7.8
180: 7.5
195: 7.8
210: 8.9
225: 10.5
240: 12.1
255: 12.8
270: 12.6
285: 11.5
300: 9.0
315: 5.7
330: 2.7
345: 0.7

**CP(C)[C@@H](O)Cl**

C1-P2-C4-O5 angle (degrees): torsional energy (kcal/mol)
0: 5.4
15: 5.6
30: 4.2
45: 2.1
60: 0.4
75: 0.0
90: 0.9
105: 2.5
120: 4.0
135: 4.4
150: 3.6
165: 2.4
180: 1.6
195: 1.7
210: 2.7
225: 4.4
240: 5.6
255: 5.6
270: 4.4
285: 2.6
300: 1.4
315: 1.3
330: 2.3
345: 4.0

**CC[N+](=O)[O-]**

C1-C2-N3-O4 angle (degrees): torsional energy (kcal/mol)
0: 0.0
15: 0.0
30: 0.1
45: 0.1
60: 0.0
75: 0.0
90: 0.0
105: 0.0
120: 0.0
135: 0.1
150: 0.1
165: 0.0
180: 0.0
195: 0.0
210: 0.1
225: 0.1
240: 0.0
255: 0.0
270: 0.0
285: 0.0
300: 0.0
315: 0.1
330: 0.1
345: 0.0